Bonds broken and formed, computed (isolated molecules, 298.15 K, bond dissociation enthalpies in kJ/mol, machine-learned potential, ±2 kJ/mol)

COC1NC(=O)NC1=O + hydrogen chloride, Cl -> COC1(Cl)NC(=O)NC1=O + hydrogen, [H][H]
Broken: C-H in COC1NC(=O)NC1=O 347.0, Cl-H in hydrogen chloride, Cl 431.1
Formed: C-Cl in COC1(Cl)NC(=O)NC1=O 284.3, H-H in hydrogen, [H][H] 435.4
ΔH = 778.1 - 719.7 = 58.4 kJ/mol